Bond dissociation enthalpies, calculated (isolated molecules, 298.15 K, some bonds left out, ±0.5 kcal/mol)

COC1CCCSCO1:

| bond | radicals formed | bond dissociation enthalpy (kcal/mol) |
| --- | --- | --- |
| C-O | [CH3] (methyl radical) + [O]C1CCCSCO1 | 83.7 |
| C-O | C[O] (methoxy radical) + [CH]1CCCSCO1 | 88.5 |
| C-H | COC1CCCS[CH]O1 + [H] (hydrogen atom) | 91.7 |
| C-H | COC1CC[CH]SCO1 + [H] (hydrogen atom) | 92.0 |
| C-H | COC1C[CH]CSCO1 + [H] (hydrogen atom) | 96.9 |
| C-H | CO[C]1CCCSCO1 + [H] (hydrogen atom) | 97.0 |
| C-H | [CH2]OC1CCCSCO1 + [H] (hydrogen atom) | 97.2 |
| C-H | COC1[CH]CCSCO1 + [H] (hydrogen atom) | 97.8 |

COC1CCCc2c(NC(=O)c3ncsn3)cncc21:

| bond | radicals formed | bond dissociation enthalpy (kcal/mol) |
| --- | --- | --- |
| C-O | C[O] (methoxy radical) + O=C(Nc1cncc2c1CCC[CH]2)c1ncsn1 | 73.5 |
| C-O | [CH3] (methyl radical) + [O]C1CCCc2c(NC(=O)c3ncsn3)cncc21 | 84.2 |
| C-H | CO[C]1CCCc2c(NC(=O)c3ncsn3)cncc21 + [H] (hydrogen atom) | 85.1 |
| C-H | COC1CC[CH]c2c(NC(=O)c3ncsn3)cncc21 + [H] (hydrogen atom) | 85.9 |
| C-N | COC1CCCc2c([NH])cncc21 + O=[C]c1ncsn1 | 87.4 |
| C-H | [CH2]OC1CCCc2c(NC(=O)c3ncsn3)cncc21 + [H] (hydrogen atom) | 96.9 |
| C-H | COC1C[CH]Cc2c(NC(=O)c3ncsn3)cncc21 + [H] (hydrogen atom) | 98.5 |
| N-H | COC1CCCc2c([N]C(=O)c3ncsn3)cncc21 + [H] (hydrogen atom) | 99.2 |
| C-H | COC1[CH]CCc2c(NC(=O)c3ncsn3)cncc21 + [H] (hydrogen atom) | 101.0 |
| C-C | COC1CCCc2c(N[C]=O)cncc21 + [c]1ncsn1 | 102.2 |
| C-H | COC1CCCc2c1[c]ncc2NC(=O)c1ncsn1 + [H] (hydrogen atom) | 107.0 |
| C-H | COC1CCCc2c(NC(=O)c3ncsn3)[c]ncc21 + [H] (hydrogen atom) | 108.3 |
| C-H | COC1CCCc2c(NC(=O)c3n[c]sn3)cncc21 + [H] (hydrogen atom) | 113.3 |
| C-N | COC1CCCc2[c]cncc21 + [NH]C(=O)c1ncsn1 | 113.9 |

COC1CCNC(C(N)=O)C1:

| bond | radicals formed | bond dissociation enthalpy (kcal/mol) |
| --- | --- | --- |
| C-C | COC1C[CH]NCC1 + N[C]=O | 81.8 |
| C-O | [CH3] (methyl radical) + NC(=O)C1CC([O])CCN1 | 84.3 |
| C-O | C[O] (methoxy radical) + NC(=O)C1C[CH]CCN1 | 86.6 |
| C-H | COC1C[CH]NC(C(N)=O)C1 + [H] (hydrogen atom) | 92.8 |
| N-H | COC1CC[N]C(C(N)=O)C1 + [H] (hydrogen atom) | 93.0 |
| C-H | CO[C]1CCNC(C(N)=O)C1 + [H] (hydrogen atom) | 94.8 |
| C-H | [CH2]OC1CCNC(C(N)=O)C1 + [H] (hydrogen atom) | 95.3 |
| C-N | COC1CCNC([C]=O)C1 + [NH2] (amino radical) | 99.8 |
| C-H | COC1[CH]C(C(N)=O)NCC1 + [H] (hydrogen atom) | 100.3 |
| C-H | COC1[CH]CNC(C(N)=O)C1 + [H] (hydrogen atom) | 100.8 |
| N-H | COC1CCNC(C([NH])=O)C1 + [H] (hydrogen atom) | 114.6 |